Enthalpies of isomers, calculated (gas phase, 298.15 K):

C11H13BO3S (±0.3 kcal/mol):

isomer: ΔH relative to the lowest isomer listed (kcal/mol)
C[C@@H]1COc2c1ccc1c2S[C@H](B(O)O)C1: 0.0
C[C@@H]1COc2c1ccc1c2S[C@@H](B(O)O)C1: 0.1

C6H10N2O3 (±0.2 kcal/mol):

O=[N+]([O-])[C@@]12CCN[C@@H]1CCO2: 0.0
O=[N+]([O-])[C@@]12CCN[C@H]1CCO2: 15.4

C10H16BrNO5 (±0.7 kcal/mol):

CC[C@@]1(C)C[C@](Br)(C(=O)O)OCN1C(=O)OC: 0.0
COC[C@@H]1CC[C@H](C(=O)O)[C@@H](Br)[C@@H]([N+](=O)[O-])C1: 71.1

C14H18O2 (±0.3 kcal/mol):

CC(C)[C@@H]1COC(=O)[C@H]1Cc1ccccc1: 0.0
CC(C)[C@@H]1COC(=O)[C@@H]1Cc1ccccc1: 1.7